Calculated proton affinities (gas phase, 298.15 K, ±2 kJ/mol)

C=CCN=C

ion formed: atom, proton affinity (kJ/mol)
- C=CC[NH+]=C: N, 911.0

COP(C)(=O)OCC1CC1

- COP(C)(=[OH+])OCC1CC1: O, 909.5
- COP(C)(=O)[OH+]CC1CC1: O, 794.1
- C[OH+]P(C)(=O)OCC1CC1: O, 781.2

COCC(=C=O)C1CCC1

- C[OH+]CC(=C=O)C1CCC1: O, 829.0
- COCC(=C=[OH+])C1CCC1: O, 735.2

O=C(O)C(Cc1ccccc1)C(=O)O

- O=C(O)C(Cc1ccccc1)C(O)=[OH+]: O, 847.9

CC(C)N1CCOC(Cc2ccccc2)C1

- CC(C)N1CC[OH+]C(Cc2ccccc2)C1: O, 869.7

NC(C(=O)OCBr)C(F)(F)F

- [NH3+]C(C(=O)OCBr)C(F)(F)F: N, 848.9
- NC(C(=[OH+])OCBr)C(F)(F)F: O, 812.2